Computed reaction energies (gas phase, 298.15 K, from a machine-learned potential, ±0.7 kcal/mol):

| reaction | type | ΔH (kcal/mol) |
| --- | --- | --- |
| CC(C)CNc1cccc(F)c1 + chlorine, ClCl ⇌ CC(CCl)CNc1cccc(F)c1 + hydrogen chloride, Cl | chlorination of a saturated carbon | -29.3 |
| COc1cccc(NC(=O)CS)c1 + methane, C ⇌ CCS + COc1cccc(NC=O)c1 | exchange of groups with methane | 8.8 |
| C=CCC(=O)S + hydrogen bromide, Br ⇌ CC(Br)CC(=O)S | addition of hydrogen bromide to the C=C bond | -19.7 |
| COC(=O)c1cc(Br)no1 + hydrogen chloride, Cl ⇌ COC(=O)c1cc(Cl)no1 + hydrogen bromide, Br | exchange of bromine for chlorine | 1.0 |